Computed reaction thermochemistry (isolated molecules, 298.15 K, ±0.6 kcal/mol)

reaction	heat of reaction (kcal/mol)	Gibbs energy of reaction (kcal/mol)	log10 K
ethane (CC) + CCCOC(=O)OC -> COC(=O)OCC(C)C + methane (C)	-4.4	-3.4	2.5
CC(C)COC(=O)O + methanol (CO) -> COC(=O)OCC(C)C + water (O)	-4.6	-3.4	2.5
COC(=O)OC(Cl)C(C)C + hydrogen chloride (Cl) -> COC(=O)OCC(C)C + chlorine (ClCl)	30.7	29.9	-21.9
COC(=O)OCC(C)CCl + hydrogen chloride (Cl) -> COC(=O)OCC(C)C + chlorine (ClCl)	28.7	27.9	-20.4